One bond to hydrogen stretched or pressed: calculated positions (Å) and forces (eV/Å, ±0.009); atoms in the order of the SMILES, hydrogens last

| molecule | bond | relaxed length (Å) | length (Å) | force on H, away from its neighbour (eV/Å) | energy above the relaxed shape (eV) |
| --- | --- | --- | --- | --- | --- |
| COP(OC)OCc1ccc([N+](=O)[O-])cc1 | C15–H27 | 1.079 | 1.187 | -2.869 | 0.172 |

## COP(OC)OCc1ccc([N+](=O)[O-])cc1

28
positions, forces
C 0.778 -1.899 0.884 0.017 -0.005 0.023
O 1.485 -0.672 1.065 -0.013 -0.015 0.012
P 2.667 -0.328 -0.006 0.002 0.005 -0.022
O 3.236 0.972 0.776 0.003 -0.002 -0.006
C 3.973 0.724 1.971 -0.021 0.013 0.017
O 1.885 0.441 -1.186 -0.003 0.007 0.008
C 0.912 1.460 -0.902 0.012 -0.024 -0.009
C -0.469 0.869 -0.860 0.019 0.002 0.016
C -0.945 0.135 -1.946 -0.013 -0.015 -0.050
C -2.206 -0.441 -1.913 0.043 0.019 0.019
C -2.981 -0.268 -0.775 -0.074 0.002 0.067
N -4.313 -0.882 -0.724 -0.059 -0.013 0.044
O -4.966 -0.734 0.299 -0.016 -0.029 -0.058
O -4.688 -1.506 -1.706 0.018 0.014 0.011
C -2.540 0.458 0.318 -1.501 0.304 2.184
C -1.272 1.025 0.266 -0.058 0.025 0.100
H -0.041 -1.763 0.178 -0.007 0.000 -0.006
H 0.378 -2.190 1.851 0.005 0.010 -0.017
H 1.443 -2.683 0.518 -0.008 0.009 0.000
H 4.683 -0.092 1.831 0.007 -0.013 -0.006
H 4.516 1.634 2.205 0.010 0.011 0.000
H 3.296 0.478 2.787 0.004 -0.007 0.000
H 1.150 1.957 0.036 -0.006 0.004 -0.002
H 0.997 2.182 -1.713 -0.004 0.004 0.002
H -0.315 0.003 -2.816 -0.011 -0.001 0.015
H -2.593 -1.015 -2.741 -0.010 -0.007 -0.006
H -3.238 0.570 1.271 1.669 -0.284 -2.316
H -0.897 1.576 1.118 0.000 -0.012 -0.020